Tautomers (calculated, gas phase, 298.15 K, from a machine-learned potential, ±3 kJ/mol)

| tautomer A | tautomer B | ΔH (A to B) (kJ/mol) | ΔG (A to B) (kJ/mol) | B at equilibrium (%) |
| --- | --- | --- | --- | --- |
| C=C(O)OC(C=C(O)O)CP(C)C | CC(=O)OC(CC(=O)O)CP(C)C | -217 | -219 | >99 |
| CC(=O)OC(C=C(O)O)CP(C)C | CC(=O)OC(CC(=O)O)CP(C)C | -78 | -82 | >99 |
| C=C(O)OC(CC(=O)O)CP(C)C | CC(=O)OC(CC(=O)O)CP(C)C | -113 | -117 | >99 |
| C=C(O)OC(C=C(O)O)Cc1ccc(F)cc1 | CC(=O)OC(CC(=O)O)Cc1ccc(F)cc1 | -215 | -219 | >99 |
| CC(=O)OC(C=C(O)O)Cc1ccc(F)cc1 | CC(=O)OC(CC(=O)O)Cc1ccc(F)cc1 | -76 | -80 | >99 |
| C=C(O)OC(CC(=O)O)Cc1ccc(F)cc1 | CC(=O)OC(CC(=O)O)Cc1ccc(F)cc1 | -104 | -110 | >99 |
| C=C(O)OC(CC(C)(C)C)Oc1ccccc1 | CC(=O)OC(CC(C)(C)C)Oc1ccccc1 | -111 | -115 | >99 |
| C=C(O)OC(CC(C)C)C(C)C | CC(=O)OC(CC(C)C)C(C)C | -113 | -116 | >99 |